Tautomers (computed, isolated molecules, 298.15 K, ±0.4 to 0.9 kcal/mol):

tautomer A	tautomer B	ΔH (A to B) (kcal/mol)	ΔG (A to B) (kcal/mol)
CC(O)=C1CC([N+](=O)[O-])CO1	CC(=O)C1CC([N+](=O)[O-])CO1	-8.9	-8.5
C=C(O)C1CC(=[N+]([O-])O)CO1	CC(=O)C1CC([N+](=O)[O-])CO1	-23.1	-23.2
C=C(O)C1CC([N+](=O)[O-])CO1	CC(=O)C1CC([N+](=O)[O-])CO1	-11.5	-11.7
CC(O)=C1CC(=[N+]([O-])O)CO1	CC(=O)C1CC([N+](=O)[O-])CO1	-19.8	-19.1
CC(O)=CN=C(O)CCO	CC(=O)CNC(=O)CCO	-18.5	-18.6
C=C(O)CNC(O)=CCO	CC(=O)CNC(=O)CCO	-35.9	-36.3
CC(=O)CNC(O)=CCO	CC(=O)CNC(=O)CCO	-25.5	-24.7
CC(O)=CNC(O)=CCO	CC(=O)CNC(=O)CCO	-32.7	-32.4
CCNC(=O)C=C(N)O	CCNC(=O)CC(N)=O	-8.5	-9.1
CCN=C(O)CC(N)=O	CCNC(=O)CC(N)=O	-13.5	-13.6
CCN=C(O)CC(=N)O	CCNC(=O)CC(N)=O	-27.6	-27.8
CCN=C(O)C=C(N)O	CCNC(=O)CC(N)=O	-23.7	-24.3
CSc1nsc2c1C(C(O)=Nc1ccccc1)CCC2	CSc1nsc2c1C(C(=O)Nc1ccccc1)CCC2	-12.7	-12.7
CSc1nsc2c1C(=C(O)Nc1ccccc1)CCC2	CSc1nsc2c1C(C(=O)Nc1ccccc1)CCC2	-23.2	-23.2
CC(O)=C1C=NC(Cl)=N1	CC(=O)c1c[nH]c(Cl)n1	-11.3	-12.0
CC(=O)c1cnc(Cl)[nH]1	CC(=O)c1c[nH]c(Cl)n1	1.6	1.7
C=C(O)C1C=NC(Cl)=N1	CC(=O)c1c[nH]c(Cl)n1	-31.0	-31.5
CC(=O)C1C=NC(Cl)=N1	CC(=O)c1c[nH]c(Cl)n1	-19.4	-19.5
C=C(O)NCCCCCSC	CSCCCCCNC(C)=O	-24.7	-25.8
CSCCCCCN=C(C)O	CSCCCCCNC(C)=O	-13.3	-13.0
C=C(O)COC(=O)c1cccc(C(=O)OC)c1	COC(=O)c1cccc(C(=O)OCC(C)=O)c1	-9.5	-10.5
COC(=O)c1cccc(C(=O)OC=C(C)O)c1	COC(=O)c1cccc(C(=O)OCC(C)=O)c1	-8.7	-8.7
COCN(C)C(O)=CC1CC1	COCN(C)C(=O)CC1CC1	-20.2	-20.6
CSc1cccc(OC=C(O)O)c1	CSc1cccc(OCC(=O)O)c1	-22.7	-22.1
C=C(O)c1cc(C(F)(F)F)on1	CC(=O)c1cc(C(F)(F)F)on1	-9.5	-10.3
CC(CC(N)=O)OC(O)=CN	CC(CC(N)=O)OC(=O)CN	-22.0	-22.6
CC(CC(=N)O)OC(=O)CN	CC(CC(N)=O)OC(=O)CN	-13.1	-13.3
CC(CC(N)=O)OC(O)C=N	CC(CC(N)=O)OC(=O)CN	-21.7	-21.5
CC(C=C(N)O)OC(O)C=N	CC(CC(N)=O)OC(=O)CN	-45.9	-46.2
C=C(O)OCNCCc1ccccc1	CC(=O)OCNCCc1ccccc1	-28.4	-29.1